Bonds broken and formed (calculated, gas phase, 298.15 K, bond dissociation enthalpies in kcal/mol, ±0.5 kcal/mol):

C#CC1NCC1CO + Cl -> C#CCl + OCC1CNC1: ΔH 18.7 kcal/mol
  broken: C-C in C#CC1NCC1CO 119.7, Cl-H in Cl 103.0
  formed: C-Cl in C#CCl 109.6, C-H in OCC1CNC1 94.4

C#CC1NCCC1F + Cl -> C#CCl + FC1CCNC1: ΔH 18.1 kcal/mol
  broken: C-C in C#CC1NCCC1F 112.8, Cl-H in Cl 103.0
  formed: C-Cl in C#CCl 109.6, C-H in FC1CCNC1 88.1